# Isomers, computed (isolated molecules, 298.15 K)

## C10H20O (±2 kJ/mol)

isomer	enthalpy above the lowest of these (kJ/mol)
CC[C@@H]1CC[C@@H](CC)[C@H](O)C1	0.0
CC(=O)C(C)(C)CC(C)(C)C	14.3
CC(C)(C)[C@@H]1CCCCCO1	49.0

## C7H10O2 (±1.7 kJ/mol)

isomer	enthalpy above the lowest of these (kJ/mol)
C=CC/C=C/CC(=O)O	0.0
C#CCC[C@@H](C)C(=O)O	38.8
CCOCc1ccco1	55.4
CCC#CCC(=O)OC	85.1
C=CC/C(O)=C/[C@@H]1CO1	157.1

## C6H12O (±0.7 kJ/mol)

isomer	enthalpy above the lowest of these (kJ/mol)
C[C@@H]1CO[C@H](C)C1	0.0
C[C@@H]1CO[C@@H](C)C1	1.1

## C14H23N5O3 (±1.3 kJ/mol)

isomer	enthalpy above the lowest of these (kJ/mol)
O=C(N[C@@H]1CCOC1)N[C@H](Cc1c[nH]nn1)[C@H]1CCCCO1	0.0
O=C(N[C@@H]1CCOC1)N[C@@H](Cc1c[nH]nn1)[C@H]1CCCCO1	6.8
O=C(N[C@@H]1CCOC1)N[C@H](Cc1c[nH]nn1)[C@@H]1CCCCO1	17.1
O=C(N[C@@H]1CCOC1)N[C@@H](Cc1c[nH]nn1)[C@@H]1CCCCO1	17.5

## C13H16O2 (±1 kJ/mol)

isomer	enthalpy above the lowest of these (kJ/mol)
O=C(/C=C/CCc1ccccc1)CCO	0.0
O=C(/C=C\CCc1ccccc1)CCO	4.4

## C8H13N5O3S (±3 kJ/mol)

isomer	enthalpy above the lowest of these (kJ/mol)
CCO/C(=C\c1ncnc(NC)n1)S(N)(=O)=O	0.0
COC(=O)c1nnn(C[C@@H]2CO[C@H](N)SC2)n1	75.6
O=S(=O)([C@@H]1CNc2[nH]nnc2C1)[C@@H]1CCNO1	241.8
CO[C@@H]1C[C@@]2(NS(=O)(=O)c3nnn[nH]3)CC[C@@H]12	301.0
C#Cc1nn[nH]c1O[C@@H](CN(C)C)S(N)(=O)=O	302.6
O=[N+]([O-])[C@@]1(CCCNc2nnno2)CCSC1	347.1